Interaction energies, calculated (gas phase, molecules kept rigid in the shapes that they have in contact, zero with the same shapes far apart, machine-learned potential, ±0.1 kcal/mol)

CC=C=CCF and O, F···H

distance (Å)  interaction energy (kcal/mol)
1.61          -2.6
1.81          -4.9
2.01          -5.4
2.21          -5.1
2.41          -4.6
2.71          -3.8
3.01          -3.1
3.51          -2.2
4.01          -1.5
5.01          -0.7
6.01          -0.3
8.01          -0.1

CN(C)C and C#N, N···H

distance (Å)  interaction energy (kcal/mol)
1.60          -3.7
1.80          -6.9
2.00          -7.6
2.20          -7.2
2.40          -6.4
2.70          -5.0
3.00          -3.8
3.50          -2.4
4.00          -1.5
5.00          -0.7
6.00          -0.4
8.00          -0.1